Geometry and vibrations (calculated, gas phase, Å, at the energy minimum):

**C=C[C@H]1SCN(CCO)[C@]1(C)/C=N\[C@H]1N[C@@]1(F)CCO, C13H22FN3O2S**

42
C=C[C@H]1SCN(CCO)[C@]1(C)/C=N\[C@H]1N[C@@]1(F)CCO
H -0.1880 -1.2929 -0.0193
H -3.1706 -0.5887 3.9885
O -4.1534 1.0752 3.2355
H -2.4263 2.2302 1.4414
F -0.7900 0.2485 3.2536
C -1.4879 0.5881 2.1180
C -0.6956 1.2150 1.0367
N -1.5694 2.0058 1.9387
H 1.1683 -2.2731 -0.5753
H 0.3624 1.3529 1.2088
C 1.4265 -0.2932 -2.5707
C 0.8777 -1.4700 0.1119
H 3.3676 -1.3326 0.1311
N 1.6122 -0.2270 -0.1541
C 1.7509 1.9226 -1.3434
H 1.2460 2.5554 -2.0712
H 2.0662 1.2700 -3.9848
C 1.0877 0.5416 -1.2933
H 2.7986 1.8498 -1.6306
N -1.1854 1.0592 -0.2860
H -0.8899 0.7040 -2.2315
C -3.6391 -0.2370 3.0674
H 0.8692 -1.0880 2.2174
C 1.3638 0.4549 -3.8601
H -3.1409 -0.0550 0.9760
C 1.0898 -1.9167 1.5443
H -3.4573 1.6235 3.6051
H 0.2908 -3.2953 2.6655
H -0.1834 -0.6723 -4.7442
C -0.4138 0.7634 -1.2538
C -2.6532 -0.3268 1.9107
C 0.5096 0.1538 -4.8384
C 2.9969 -0.5001 -0.4586
H 1.6786 2.3959 -0.3660
H -4.4966 -0.8739 2.8623
H 0.4881 0.7200 -5.7579
H 2.1252 -2.2294 1.7059
S 3.0988 -0.9410 -2.2602
H 3.6167 0.3735 -0.2798
H 0.7309 -1.1342 -2.6173
O 0.2004 -3.0053 1.7569
H -2.2824 -1.3508 1.8209

Vibrational wavenumbers, cm⁻¹: 25, 34, 52, 60, 66, 79, 92, 111, 132, 135, 145, 182, 204, 221, 231, 234, 249, 283, 295, 307, 330, 337, 346, 376, 392, 395, 404, 417, 472, 495, 510, 531, 554, 584, 629, 665, 702, 716, 744, 783, 818, 829, 871, 886, 912, 927, 930, 935, 943, 970, 978, 988, 1018, 1023, 1031, 1050, 1066, 1078, 1080, 1092, 1102, 1113, 1127, 1156, 1168, 1181, 1186, 1207, 1229, 1247, 1253, 1254, 1278, 1290, 1300, 1305, 1319, 1335, 1336, 1340, 1384, 1394, 1403, 1410, 1424, 1432, 1460, 1461, 1469, 1488, 1493, 1498, 1512, 1517, 1527, 1541, 1682, 1703, 3004, 3020, 3044, 3045, 3048, 3049, 3091, 3094, 3104, 3111, 3118, 3123, 3129, 3136, 3144, 3154, 3171, 3185, 3241, 3504, 3826, 3860
Zero-point energy: 925.1 kJ/mol
Entropy at 298.15 K (vibrations below 60 cm^-1 counted as 60): 636.3 J/(mol K)
Rotational constants (GHz): 0.545, 0.183, 0.160

**C=C[C@H]1SCN(CCO)[C@@]1(C)/C=N/[C@H]1N[C@@]1(F)CCO, C13H22FN3O2S**

42
C=C[C@H]1SCN(CCO)[C@@]1(C)/C=N/[C@H]1N[C@@]1(F)CCO
C -2.1107 -3.1404 -0.3144
H 2.4423 2.4176 -1.1274
C 0.6432 4.2596 -1.4123
H 0.1932 -1.0053 1.0579
N 1.0225 0.8865 1.4268
O -1.1387 -1.5049 3.2759
H -0.7618 -1.3289 -3.6848
H 2.0647 -1.0663 -0.2442
H 1.3326 4.1922 -2.2438
C -0.6170 -0.2433 2.8599
N -0.2140 -0.1765 -1.5652
C -1.5199 -0.2468 -2.1214
H 1.9000 1.6840 3.1572
H -2.1656 0.6178 -2.0065
C 1.8048 2.3961 -0.2434
F -3.5362 -1.5654 -2.2122
H 2.9588 0.5825 2.2477
N -1.6576 -0.9249 -3.4306
C -0.0192 0.7492 -0.7186
H -1.6785 -4.0841 0.0280
H -0.5231 -2.7699 -1.7070
H 2.4721 0.0100 -1.5697
C -1.6098 -2.8450 -1.7155
O -1.7074 -2.0657 0.5151
H 3.3159 0.1770 -0.0225
H 0.0596 3.5277 0.4711
H -0.1222 5.0200 -1.4607
H -0.8144 1.4367 -0.4202
C 2.1851 1.3550 2.1591
C 0.5471 -0.4127 1.8987
H -0.4877 -1.9337 3.8341
C 2.3570 -0.0471 -0.4892
C -2.1678 -1.5643 -2.2549
H -1.4312 0.2636 2.3479
S 2.8451 2.7590 1.2202
H -0.3320 0.3603 3.7250
C 0.7425 3.4406 -0.3660
C 1.3024 0.9484 -0.0187
H 1.3549 -0.9780 2.3845
H -1.8291 -2.2823 1.4455
H -1.9015 -3.6574 -2.3845
H -3.1981 -3.2409 -0.3210

Vibrational wavenumbers, cm⁻¹: 24, 40, 52, 63, 66, 95, 102, 105, 119, 126, 155, 187, 210, 220, 224, 237, 256, 267, 285, 292, 314, 327, 350, 357, 367, 400, 412, 428, 473, 494, 522, 537, 566, 580, 596, 626, 708, 726, 775, 792, 801, 818, 867, 897, 909, 936, 942, 960, 974, 979, 994, 1006, 1014, 1027, 1033, 1041, 1050, 1081, 1100, 1105, 1119, 1125, 1137, 1152, 1156, 1186, 1199, 1219, 1222, 1236, 1240, 1254, 1279, 1291, 1307, 1318, 1324, 1334, 1344, 1345, 1367, 1378, 1395, 1406, 1416, 1439, 1454, 1460, 1467, 1488, 1491, 1500, 1507, 1519, 1525, 1530, 1684, 1709, 2965, 2974, 3021, 3035, 3049, 3052, 3061, 3065, 3080, 3087, 3115, 3117, 3128, 3129, 3130, 3135, 3144, 3166, 3238, 3510, 3778, 3846
Zero-point energy: 923.2 kJ/mol
Entropy at 298.15 K (vibrations below 60 cm^-1 counted as 60): 636.2 J/(mol K)
Rotational constants (GHz): 0.440, 0.209, 0.162

**CCN(C(=O)c1nnc(O)nc1C)c1nsnc1S[C@H](C)N, C11H15N7O2S2**

37
CCN(C(=O)c1nnc(O)nc1C)c1nsnc1S[C@H](C)N
N 2.5807 3.1363 -1.0695
C -3.1897 0.1596 -0.6654
H -0.2472 -4.5994 -0.2008
H -3.7682 -0.7556 -0.7722
H 2.5645 3.0606 -2.0777
H 1.3709 2.9422 0.5770
H -1.6509 1.5645 4.3509
N 2.4235 -1.8126 0.7643
C 1.4527 -1.2148 0.1125
N -0.6061 -0.7788 1.9100
N -2.7099 0.9594 1.5575
N 2.6897 0.6474 0.6481
H 0.1689 3.8522 -2.0925
S 3.4515 -0.6615 1.2718
C -1.2974 -0.7617 0.7846
C 0.7621 -4.4116 -0.5614
H 0.1239 -3.1246 -2.1717
O -1.7616 -2.3894 -0.8581
C -2.3917 0.1158 0.5927
H 3.2519 2.4780 -0.6989
N -0.9366 0.0622 2.8860
O -2.2659 1.7376 3.6276
C 0.2830 3.9277 -1.0104
C 0.8107 -3.1034 -1.3289
H 0.6474 4.9249 -0.7744
H -0.6908 3.7813 -0.5478
H -3.8489 1.0214 -0.6334
C 1.2885 2.9112 -0.5069
S 0.5312 1.2463 -0.8704
H -2.5316 0.2204 -1.5313
H 1.8142 -2.9019 -1.6967
C 1.6171 0.2123 0.0181
H 1.0499 -5.2330 -1.2163
C -1.9537 0.8826 2.6549
C -0.9063 -1.7598 -0.2609
H 1.4444 -4.3823 0.2853
N 0.4299 -1.9536 -0.4957

Vibrational wavenumbers, cm⁻¹: 12, 30, 38, 52, 57, 70, 77, 88, 107, 130, 136, 162, 193, 202, 215, 219, 232, 245, 281, 299, 314, 336, 343, 380, 397, 414, 427, 455, 458, 475, 508, 527, 542, 562, 566, 590, 612, 647, 679, 737, 753, 760, 763, 781, 827, 830, 843, 858, 895, 925, 946, 1000, 1014, 1034, 1050, 1056, 1061, 1116, 1122, 1149, 1178, 1187, 1220, 1234, 1254, 1292, 1308, 1331, 1343, 1374, 1394, 1403, 1412, 1419, 1429, 1442, 1459, 1464, 1483, 1490, 1497, 1498, 1500, 1502, 1514, 1530, 1591, 1597, 1661, 1721, 3042, 3050, 3057, 3080, 3103, 3125, 3128, 3130, 3130, 3142, 3149, 3165, 3512, 3606, 3778
Zero-point energy: 732.8 kJ/mol
Entropy at 298.15 K (vibrations below 60 cm^-1 counted as 60): 654.1 J/(mol K)
Rotational constants (GHz): 0.265, 0.249, 0.184

**CS(=O)(=O)c1ccc(C(=O)Nc2cc(N)cs2)n1C(F)F, C11H11F2N3O3S2**

32
CS(=O)(=O)c1ccc(C(=O)Nc2cc(N)cs2)n1C(F)F
S 4.2101 1.9942 0.5463
N 1.4466 1.2840 0.3483
S -3.8888 -0.0083 -0.4746
C 0.9179 2.0169 1.4589
C -4.5880 -2.3822 -1.1937
C 2.8750 0.0454 -0.8543
H 3.4941 2.3422 2.7713
C 0.7010 0.3646 -0.3681
C 1.5615 -0.3923 -1.1295
H -0.1493 2.1513 1.3403
C 2.7865 1.0607 0.0655
C -0.7772 0.3142 -0.3172
H 1.2767 -1.1371 -1.8531
F 1.1713 1.3378 2.6098
H 4.3359 0.7699 2.5474
C -3.1641 -2.3800 -1.1702
C -5.1066 -1.1686 -0.8406
H 5.2669 2.2953 2.5606
O -1.4800 1.2591 0.0098
C 4.3209 1.8265 2.2963
H -4.9308 -4.3705 -1.2999
H -6.1447 -0.8887 -0.7751
H -2.5523 -3.2307 -1.4345
N -5.3231 -3.4976 -1.6150
N -1.2964 -0.8837 -0.6921
O 4.0135 3.3705 0.2253
H -0.6638 -1.6483 -0.8521
H -6.2958 -3.4466 -1.3582
O 5.3022 1.2679 -0.0276
C -2.6589 -1.1659 -0.7952
H 3.7958 -0.2949 -1.2924
F 1.5439 3.1952 1.5635

Vibrational wavenumbers, cm⁻¹: 22, 30, 46, 62, 70, 82, 87, 129, 153, 154, 180, 188, 213, 220, 239, 245, 291, 300, 302, 330, 334, 407, 417, 445, 467, 490, 508, 515, 537, 552, 561, 610, 618, 626, 657, 679, 692, 726, 740, 755, 778, 798, 818, 832, 876, 878, 908, 972, 980, 984, 1007, 1048, 1084, 1111, 1143, 1166, 1186, 1198, 1212, 1238, 1249, 1307, 1333, 1358, 1362, 1390, 1411, 1428, 1449, 1458, 1466, 1470, 1484, 1508, 1570, 1583, 1631, 1667, 1721, 3067, 3167, 3199, 3201, 3203, 3243, 3246, 3278, 3553, 3638, 3651
Zero-point energy: 593.2 kJ/mol
Entropy at 298.15 K (vibrations below 60 cm^-1 counted as 60): 616.2 J/(mol K)
Rotational constants (GHz): 0.806, 0.107, 0.100

**COc1cccc(/C=C\COC(C)=O)c1, C12H14O3**

29
COc1cccc(/C=C\COC(C)=O)c1
H 0.1876 2.8158 -0.9130
H 3.2704 -2.2726 0.1624
O 1.2155 1.7844 -2.3969
H -1.7351 -2.5337 0.4304
H -3.9785 1.9348 1.8085
C 1.6582 -0.8560 0.1327
C -1.3788 -1.5391 0.6932
H 3.2861 0.5236 -3.0990
C 1.6898 0.7260 -1.6913
O -2.5114 -0.9327 1.3540
H 0.2162 0.7108 -0.1176
H -0.2004 3.1902 -2.6087
H -0.7917 1.6852 -1.8632
C 3.4063 -0.9472 -1.5263
H -0.4742 -2.0590 2.6052
H -4.6544 0.2825 1.8909
C 1.0951 0.2411 -0.5309
H 4.3050 -1.4064 -1.9134
C -3.7793 0.9015 2.0686
C 1.0641 -1.3913 1.3733
C 2.8251 -1.4364 -0.3591
H -1.1409 -0.9904 -0.2112
H -3.5324 0.8345 3.1271
H 1.7776 -1.6405 2.1512
O -1.8613 1.0989 0.6344
C 2.8457 0.1265 -2.1961
C -0.2235 -1.6483 1.6340
C -2.6144 0.4020 1.2685
C 0.0335 2.3962 -1.9077

Vibrational wavenumbers, cm⁻¹: 28, 41, 58, 73, 89, 99, 104, 162, 213, 222, 276, 285, 322, 346, 400, 456, 457, 464, 523, 559, 585, 609, 642, 691, 715, 734, 761, 812, 865, 902, 928, 944, 986, 987, 999, 1010, 1013, 1065, 1073, 1079, 1100, 1102, 1175, 1178, 1198, 1221, 1256, 1280, 1303, 1310, 1319, 1363, 1384, 1414, 1446, 1466, 1481, 1488, 1490, 1499, 1507, 1512, 1532, 1634, 1650, 1702, 1790, 3033, 3066, 3081, 3105, 3143, 3144, 3159, 3160, 3171, 3180, 3182, 3195, 3210, 3225
Zero-point energy: 624.6 kJ/mol
Entropy at 298.15 K (vibrations below 60 cm^-1 counted as 60): 515.3 J/(mol K)
Rotational constants (GHz): 0.941, 0.385, 0.286

**C=C[C@H](F)Cl, C3H4ClF**

9
C=C[C@H](F)Cl
F -0.3343 0.4390 2.0439
C -0.3155 -0.4689 -0.1135
C 0.6474 -0.8551 -0.9449
H 0.5436 -1.7426 -1.5504
H 1.5633 -0.2880 -1.0429
Cl -1.4485 1.9323 0.2980
C -0.1854 0.7512 0.7216
H 0.7700 1.2512 0.5920
H -1.2406 -1.0191 -0.0039

Vibrational wavenumbers, cm⁻¹: 97, 283, 324, 365, 490, 668, 802, 945, 962, 1008, 1088, 1185, 1277, 1314, 1353, 1469, 1698, 3126, 3153, 3192, 3250
Zero-point energy: 167.8 kJ/mol
Entropy at 298.15 K (vibrations below 60 cm^-1 counted as 60): 315.1 J/(mol K)
Rotational constants (GHz): 6.094, 2.851, 2.104